Calculated positions (Å) and forces (kcal/mol/Å, ±0.2), distorted molecules. Atoms in the order of the SMILES, hydrogens last

**NC(=O)[C@H]1N[C@@H]1c1cccs1**

Energy above the relaxed shape: 9.1 kcal/mol

atom x y z Fx Fy Fz
N1 -3.114 1.302 -0.839 -1.0 0.8 0.2
C2 -1.822 1.631 -1.076 0.3 0.2 -0.4
O3 -1.451 2.774 -1.279 -0.3 -0.2 0.1
C4 -0.859 0.491 -1.075 0.2 -0.1 0.1
N5 0.420 0.725 -1.738 0.0 -0.4 0.1
C6 0.394 0.699 -0.282 -0.1 0.8 1.4
C7 1.067 -0.434 0.375 -5.4 11.1 -0.1
C8 1.309 -0.607 1.710 -6.1 13.4 1.9
C9 1.940 -1.848 1.997 -16.3 47.1 53.6
C10 2.112 -2.491 0.878 65.6 -146.3 -43.0
S11 1.618 -1.781 -0.542 -10.7 18.9 -13.8
H12 -3.792 2.039 -0.769 0.7 -0.6 0.0
H13 -3.381 0.364 -0.611 0.1 0.0 -0.2
H14 -1.251 -0.514 -1.163 -0.1 0.0 0.0
H15 0.417 1.696 -2.044 0.0 0.1 -0.2
H16 0.455 1.649 0.233 -0.3 0.3 -0.3
H17 1.045 0.128 2.455 -0.7 1.5 -0.5
H18 2.221 -2.172 2.987 0.6 -2.0 -3.0
H19 2.624 -3.555 0.792 -26.7 55.3 3.9

**BrCBCc1ccccc1**

Energy above the relaxed shape: 160.6 kcal/mol

atom x y z Fx Fy Fz
Br1 3.005 0.481 -0.780 -13.0 -25.0 6.7
C2 1.843 -1.322 -1.129 -25.3 92.0 5.9
B3 1.126 -0.201 -1.851 93.0 -10.4 -139.2
C4 -0.142 0.466 -1.711 -68.8 69.4 68.9
C5 -0.480 0.354 -0.214 -75.3 -9.9 -27.7
C6 -1.277 -0.724 0.155 63.5 178.8 217.6
C7 -1.593 -0.774 1.684 41.6 37.9 -93.7
C8 -1.199 0.253 2.544 -25.4 -93.5 -142.1
C9 -0.512 1.304 1.827 -157.8 -65.8 661.4
C10 -0.262 1.405 0.756 177.8 83.4 -602.3
H11 2.490 -1.957 -1.517 67.4 -58.6 -48.6
H12 1.510 -1.609 -0.215 -21.2 -16.3 66.2
H13 1.562 0.097 -3.115 -6.1 -23.3 46.6
H14 -0.918 0.085 -2.386 4.1 -6.7 8.5
H15 -0.093 1.551 -1.953 5.9 -15.6 -1.4
H16 -1.427 -1.419 -0.439 -42.7 -151.0 -121.3
H17 -2.026 -1.658 1.971 -29.3 -40.4 24.5
H18 -1.586 -0.057 3.445 3.3 27.1 66.8
H19 -0.330 1.834 2.720 28.6 65.6 -3.6
H20 0.306 2.346 0.388 -20.3 -37.5 6.8

**C[C@H](Cc1ccccc1)OC(=O)C[C@@H]1CO1**

Energy above the relaxed shape: 6.4 kcal/mol

atom x y z Fx Fy Fz
C1 0.894 2.241 -2.853 -0.1 0.0 -0.1
C2 0.235 1.535 -1.692 0.2 0.2 1.2
C3 0.291 2.344 -0.399 0.1 0.4 -0.1
C4 -0.265 1.584 0.774 -0.6 0.1 -0.5
C5 -1.643 1.479 0.965 0.0 -0.2 0.5
C6 -2.160 0.720 2.007 -0.2 0.3 -0.3
C7 -1.303 0.054 2.878 0.1 0.0 0.1
C8 0.072 0.156 2.701 -0.6 -0.1 0.1
C9 0.584 0.915 1.654 0.8 0.1 0.0
O10 0.958 0.306 -1.464 1.5 -3.3 2.5
C11 0.229 -0.812 -1.290 -12.5 1.4 -18.3
O12 -0.960 -0.890 -1.457 -7.8 5.9 2.7
C13 1.056 -1.984 -0.945 56.9 35.9 86.9
C14 0.314 -3.181 -0.541 -19.5 -19.6 -12.0
C15 -0.177 -3.416 0.811 1.7 2.8 -0.9
O16 0.967 -4.124 0.312 2.2 4.1 -1.7
H17 0.397 3.192 -3.042 0.1 -0.5 0.2
H18 0.834 1.633 -3.753 0.0 0.1 -0.1
H19 1.943 2.436 -2.633 0.1 0.0 0.0
H20 -0.796 1.276 -1.925 -0.6 -0.3 -0.1
H21 1.331 2.617 -0.207 -0.3 -0.1 -0.1
H22 -0.269 3.268 -0.555 0.1 -0.4 0.1
H23 -2.315 1.988 0.286 0.0 -0.2 0.0
H24 -3.231 0.645 2.139 0.3 0.1 -0.1
H25 -1.705 -0.536 3.690 0.0 0.1 0.0
H26 0.745 -0.351 3.379 0.2 -0.1 0.0
H27 1.655 0.990 1.515 -0.1 -0.1 0.0
H28 1.840 -2.149 -1.646 8.4 -6.3 -19.5
H29 1.674 -1.639 0.022 -26.6 -14.4 -42.8
H30 -0.232 -3.627 -1.363 -3.8 -6.2 2.5
H31 -1.058 -4.024 0.962 -0.7 -0.1 -0.4
H32 0.037 -2.683 1.579 0.3 0.3 0.2

**CC(=O)CSSCC(C)C**

Energy above the relaxed shape: 254.7 kcal/mol

atom x y z Fx Fy Fz
C1 -1.221 -3.058 1.556 62.2 -405.5 -13.4
C2 -1.502 -1.921 1.272 -123.2 506.3 28.9
O3 -1.768 -0.949 2.431 29.7 -107.4 -144.1
C4 -1.705 -1.289 -0.137 69.6 -122.2 20.7
S5 -0.312 -1.985 -1.549 -11.9 34.1 61.9
S6 1.286 -1.379 -0.335 11.3 2.0 -14.4
C7 1.869 0.283 -0.905 -217.2 -31.8 -100.4
C8 0.560 1.526 -0.894 99.7 -96.8 148.6
C9 0.696 1.907 0.744 -257.3 -94.1 -69.7
C10 1.234 2.553 -1.606 -192.9 81.0 38.5
H11 -0.165 -3.349 1.376 -9.2 0.5 -18.5
H12 -1.391 -3.512 2.446 -15.7 -1.7 76.4
H13 -1.980 -3.825 0.891 52.7 37.8 19.4
H14 -2.546 -1.665 -0.576 -57.5 -27.6 -21.0
H15 -1.676 -0.315 -0.287 9.8 100.5 6.0
H16 2.639 0.536 -0.415 127.9 45.8 90.3
H17 2.010 0.275 -1.962 16.8 -13.4 -16.3
H18 -0.398 0.976 -1.092 25.7 29.4 -8.1
H19 -0.303 2.585 0.853 69.9 -15.6 11.5
H20 0.059 0.790 1.280 52.1 72.4 -27.8
H21 1.541 2.033 1.247 82.2 24.4 36.0
H22 0.377 3.561 -1.443 46.6 -49.5 -11.2
H23 1.092 2.472 -2.555 11.7 -10.6 -141.1
H24 1.976 3.013 -1.196 116.9 41.9 47.8

**CN(C)CN(C=O)Cc1ccc(Cl)cc1**

Energy above the relaxed shape: 12.9 kcal/mol

atom x y z Fx Fy Fz
C1 -2.957 -1.021 -1.318 -47.5 -4.9 23.3
N2 -2.182 -0.716 -0.144 6.9 6.9 8.7
C3 -3.037 -0.520 1.029 3.5 36.3 -24.6
C4 -1.335 0.453 -0.337 9.2 -19.5 -8.7
N5 -0.243 0.182 -1.297 -40.5 -10.2 61.7
C6 -0.115 0.854 -2.426 -22.8 34.4 -24.4
O7 0.817 0.745 -3.192 6.8 1.1 -11.7
C8 0.694 -0.813 -0.884 47.1 2.2 -3.8
C9 1.687 -0.255 0.162 -17.8 0.0 -52.3
C10 1.689 -0.686 1.428 -44.8 -54.4 72.7
C11 2.500 -0.146 2.415 29.5 13.9 -6.6
C12 3.437 0.812 2.036 -15.4 4.3 -17.8
Cl13 4.510 1.489 3.199 3.1 0.9 3.3
C14 3.469 1.295 0.700 -3.5 -23.0 47.8
C15 2.585 0.744 -0.184 4.0 20.5 -69.6
H16 -3.681 -0.224 -1.578 4.0 1.1 2.4
H17 -2.365 -1.192 -2.161 25.9 -6.7 -26.7
H18 -3.578 -1.924 -1.136 11.9 10.4 -1.5
H19 -2.430 -0.319 1.890 8.2 0.9 10.1
H20 -3.594 -1.397 1.192 -17.7 -23.8 5.1
H21 -3.741 0.354 0.904 9.9 -15.9 0.7
H22 -1.884 1.296 -0.704 -11.8 16.5 -10.9
H23 -0.970 0.732 0.651 11.2 -1.4 -2.5
H24 -0.997 1.564 -2.601 22.4 -15.8 2.1
H25 0.183 -1.672 -0.471 -5.4 -2.3 0.4
H26 1.248 -1.094 -1.801 -5.5 -0.6 13.1
H27 0.962 -1.497 1.800 24.4 28.5 -20.6
H28 2.494 -0.482 3.432 -4.0 -4.3 5.7
H29 4.190 2.033 0.476 11.0 14.6 -12.4
H30 2.611 1.082 -1.274 -2.3 -9.6 37.1

**COC1=CCC[C@H]1O**

Energy above the relaxed shape: 110.3 kcal/mol

atom x y z Fx Fy Fz
C1 0.612 -1.990 -1.536 86.4 -105.8 -73.0
O2 -0.111 -1.779 -0.402 21.8 74.5 10.9
C3 0.103 -0.354 0.025 -113.0 -237.3 40.1
C4 0.771 0.523 -0.470 117.3 178.9 -138.8
C5 0.603 1.922 0.025 63.3 -208.3 264.5
C6 -0.539 1.637 1.061 -3.4 -66.8 88.5
C7 -0.694 -0.120 1.151 -57.2 121.6 10.0
O8 -2.097 -0.402 1.005 32.4 -102.5 -12.2
H9 0.534 -3.207 -1.915 1.9 71.4 36.6
H10 0.331 -1.540 -2.515 -6.5 15.0 24.9
H11 1.840 -1.847 -1.424 -71.8 -3.2 -0.6
H12 1.317 0.521 -1.376 16.3 -21.8 -17.2
H13 0.428 2.685 -0.436 -38.4 183.9 -141.8
H14 1.468 2.106 0.826 -24.6 2.2 -51.2
H15 -0.522 1.884 2.246 9.9 6.5 -70.5
H16 -1.486 1.867 0.677 -32.0 13.0 -9.4
H17 -0.393 -0.549 2.052 22.4 -10.8 34.9
H18 -1.999 -1.481 0.906 -24.7 89.6 4.4

**COC(=O)COC(=O)/C=C/C#N**

Energy above the relaxed shape: 35.5 kcal/mol

atom x y z Fx Fy Fz
C1 -1.966 -0.782 -3.287 -70.7 48.9 29.5
O2 -1.815 0.333 -2.312 12.3 -35.9 -5.9
C3 -1.282 -0.102 -1.161 -9.6 57.9 23.5
O4 -1.000 -1.197 -0.815 4.9 -35.9 -9.3
C5 -1.160 1.098 -0.191 -14.0 39.0 -75.5
O6 -0.537 0.776 0.971 -135.8 13.7 45.8
C7 0.653 0.541 0.848 126.3 -57.4 126.8
O8 1.290 0.631 -0.114 64.3 8.5 -91.8
C9 1.246 0.084 2.244 -5.4 11.3 -26.7
C10 2.565 -0.184 2.349 -4.5 18.7 -63.3
C11 3.109 -0.607 3.588 -74.3 54.6 -161.3
N12 3.662 -0.921 4.483 91.5 -56.3 161.6
H13 -2.373 -0.244 -4.149 4.6 -14.3 2.0
H14 -1.063 -1.234 -3.431 54.6 -24.1 -13.1
H15 -2.678 -1.494 -2.839 6.1 6.9 -11.3
H16 -2.158 1.417 0.072 -3.5 5.6 -2.5
H17 -0.577 1.923 -0.738 -25.0 -24.8 18.2
H18 0.534 0.036 3.083 12.5 -2.7 -10.5
H19 3.229 -0.023 1.348 -34.3 -13.9 64.0

**C=C(/C=C/[C@H]1CO1)N(C)C**

Energy above the relaxed shape: 113.1 kcal/mol

atom x y z Fx Fy Fz
C1 0.451 -2.381 -0.501 169.8 -413.0 -67.1
C2 0.174 -1.321 -0.143 -187.0 397.6 86.9
C3 1.021 -0.193 0.291 71.1 -114.7 42.9
C4 0.891 1.077 0.286 -79.5 104.2 -31.7
C5 1.875 2.069 0.706 19.5 -1.9 -42.2
C6 1.894 3.415 -0.009 76.9 0.6 -43.5
O7 1.468 3.255 1.317 -22.6 17.5 10.6
N8 -1.424 -0.781 -0.350 198.0 -83.8 -111.6
C9 -1.934 -0.338 0.777 -137.6 6.7 29.7
C10 -2.028 -1.794 -1.159 -79.5 58.6 -6.2
H11 1.561 -2.733 -0.147 -50.4 20.4 -31.9
H12 -0.088 -3.332 -0.804 4.4 43.7 5.9
H13 2.001 -0.575 0.788 -33.6 11.8 -20.9
H14 -0.050 1.559 -0.172 29.8 -20.4 17.2
H15 2.817 1.600 0.978 3.8 12.1 10.3
H16 3.043 3.892 -0.107 -75.9 -25.4 5.4
H17 1.231 3.639 -0.961 19.4 -9.2 59.4
H18 -1.323 0.294 1.261 43.5 61.5 32.3
H19 -2.311 -0.993 1.544 -1.7 -30.7 10.5
H20 -2.866 0.129 0.363 5.0 13.8 28.8
H21 -1.514 -2.000 -2.103 6.0 -5.1 17.1
H22 -2.954 -1.189 -1.518 16.6 -34.7 9.2
H23 -2.380 -2.639 -0.557 4.0 -9.4 -11.1